Computed bonds broken and formed (gas phase, 298.15 K, bond dissociation enthalpies in kJ/mol, ±1.9 kJ/mol):

CC(=O)c1cnco1 + [H][H] → c1cocn1 + CC=O; broken C-C in CC(=O)c1cnco1 446.4, H-H in [H][H] 435.4; formed C-H in c1cocn1 508.3, C-H in CC=O 372.9; ΔH 881.8 - 881.2 = 0.6 kJ/mol